Calculated isomers (gas phase, 298.15 K)

**C14H15F3 (±0.012 eV)**

isomer,relative enthalpy (eV)
FC(F)(F)[C@H]1C=CCC[C@@H]1Cc1ccccc1,0.000
FC(F)(F)[C@H]1C=CCC[C@H]1Cc1ccccc1,0.048

**C8H11FO (±0.009 eV)**

isomer,relative enthalpy (eV)
CO/C=C/C=C/C=C/CF,0.000
CO/C=C/C=C/C=C\CF,0.071
CO/C=C/C=C\C=C\CF,0.056
CO/C=C/C=C\C=C/CF,0.130

**C7H10BrCl (±0.018 eV)**

isomer,relative enthalpy (eV)
ClC[C@H]1CCC=C[C@H]1Br,0.000
C=C[C@H](Br)C[C@H](Cl)C=C,0.939

**C13H19FO2 (±0.03 eV)**

isomer,relative enthalpy (eV)
O[C@H]1CC[C@@]2(OCC#CF)CCCC[C@@H]2C1,2.447
CO[C@](O)(CC(C)(C)C)c1ccc(F)cc1,0.007
COC(Cc1ccc(F)cc1)(OC)C(C)C,0.545
C#C[C@H]1[C@H](F)[C@@H](O)[C@@H]2CCC[C@H](CCO)[C@@H]12,1.573
CO[C@](O)(Cc1ccc(F)cc1)C(C)(C)C,0.000

**C8H17BO2 (±0.009 eV)**

isomer,relative enthalpy (eV)
CC[C@@H]1CC[C@H](B(O)O)CC1,0.054
CC[C@@H]1CC[C@@H](B(O)O)CC1,0.000

**C8H16NO2P (±0.01 eV)**

isomer,relative enthalpy (eV)
CN(C)[C@H]1C(=O)OC[C@H]1P(C)C,0.056
CN(C)[C@H]1C(=O)OC[C@@H]1P(C)C,0.000

**C12H24N2S2 (±0.03 eV)**

isomer,relative enthalpy (eV)
CN([C@H]1CCCSCC1)[C@H]1NCCCCS1,0.000
CC[C@]1(CS[C@H]2CSCC[C@@H](CN)C2)CN1,0.246

**C5H4F2N4O3S (±0.011 eV)**

isomer,relative enthalpy (eV)
O=C(O)C(F)(F)c1c(S)nnn1/C=N/O,0.000
O=C(O)C(F)(F)c1c(S)nnn1/C=N\O,0.094